# Conformers (computed, gas phase, atoms numbered as in the SMILES, hydrogens last, ±0.1 kcal/mol)

## OCc1cc(F)cc2c1[C@@](F)(CO)CC2

conformer: shape | relative energy (kcal/mol)
1: H16-O1-C2-C3 65°; O1-C2-C3-C4 80°; C9-C10-C12-O13 -65°; C10-C12-O13-H23 -66°; hydrogen bond O1-H···O13 1.99 Å | 0.00
2: H16-O1-C2-C3 -66°; O1-C2-C3-C4 -98°; C9-C10-C12-O13 179°; C10-C12-O13-H23 60° | 0.54
3: H16-O1-C2-C3 73°; O1-C2-C3-C4 156°; C9-C10-C12-O13 -39°; C10-C12-O13-H23 -45°; hydrogen bond O13-H···O1 1.83 Å | 1.25
4: H16-O1-C2-C3 78°; O1-C2-C3-C4 145°; C9-C10-C12-O13 177°; C10-C12-O13-H23 64° | 1.63
5: H16-O1-C2-C3 101°; O1-C2-C3-C4 105°; C9-C10-C12-O13 -81°; C10-C12-O13-H23 -47°; hydrogen bond O1-H···O13 1.88 Å | 1.84

## OCc1cc(F)ccc1B(O)O

1: H13-O1-C2-C3 -172°; O1-C2-C3-C4 112°; C8-C9-B10-O11 24°; C9-B10-O11-H19 -177°; C9-B10-O12-H20 6°; hydrogen bond O12-H···O1 1.80 Å | 0.00
2: H13-O1-C2-C3 -54°; O1-C2-C3-C4 110°; C8-C9-B10-O11 33°; C9-B10-O11-H19 7°; C9-B10-O12-H20 1°; hydrogen bond O12-H···O1 1.84 Å | 1.86
3: H13-O1-C2-C3 62°; O1-C2-C3-C4 -124°; C8-C9-B10-O11 46°; C9-B10-O11-H19 7°; C9-B10-O12-H20 -178° | 4.01
4: H13-O1-C2-C3 75°; O1-C2-C3-C4 105°; C8-C9-B10-O11 14°; C9-B10-O11-H19 -177°; C9-B10-O12-H20 -179°; hydrogen bond O1-H···O12 2.02 Å | 4.44
5: H13-O1-C2-C3 -73°; O1-C2-C3-C4 -7°; C8-C9-B10-O11 5°; C9-B10-O11-H19 -179°; C9-B10-O12-H20 179° | 5.92